Geometry (calculated, isolated molecules, Å, at the energy minimum)

**O=C(O)C/C=C/C=C\C=C\CC(=O)O, C10H12O4**

26
O=C(O)C/C=C/C=C\C=C\CC(=O)O
H -0.6179 -0.9838 -0.0745
H 0.7132 5.6005 -3.4094
H -1.0066 -4.3281 -0.4560
C 0.1239 -1.5244 0.5019
C 0.7429 1.4292 0.0096
H -3.5405 -5.2860 1.7334
H 2.4928 0.8961 1.1491
C 1.2992 -0.8097 0.9603
O -1.5583 -4.4915 2.5067
O -3.1682 -4.8084 0.9814
H -2.0041 -2.9164 -0.1989
H 0.6369 -3.3757 1.3503
H -0.1677 4.4581 -0.2413
C 1.0788 2.7138 -0.1706
H -0.1899 1.0725 -0.4118
H 2.0128 -1.3922 1.5309
O 0.1555 5.1499 -2.7628
H 2.0148 3.0861 0.2287
C 1.5720 0.4937 0.7439
C -1.2833 -3.5735 0.2866
C 0.2286 3.6900 -0.9124
C -0.0850 -2.8220 0.7617
H -0.6356 3.2064 -1.3670
C -1.9810 -4.3180 1.3957
C 0.9883 4.4251 -1.9864
O 2.1785 4.4085 -2.1491

Rotational constants (GHz): 1.785, 0.155, 0.147

**O=C(O)CC=C=CCF, C6H7FO2**

16
O=C(O)CC=C=CCF
F -2.0234 -2.1487 2.3058
H -1.7551 -2.0996 0.3095
O 1.7800 0.0976 -2.3785
H 1.5072 0.4590 0.7301
C -2.3191 -1.5719 1.0750
C -1.9614 -0.1214 1.0997
C 1.2738 0.9905 -0.1906
H -0.4940 1.2427 -1.5052
H 3.9452 0.1244 -1.6817
O 3.4472 0.4580 -0.9249
C -0.1831 0.8874 -0.5307
C -1.0722 0.3939 0.2896
H -2.4734 0.5070 1.8185
C 2.1508 0.4604 -1.2948
H -3.3869 -1.7114 0.9096
H 1.5642 2.0320 -0.0314

Rotational constants (GHz): 3.597, 0.564, 0.544

**CC(=O)N/C(O)=C\C(=O)Cc1ccc(F)cc1, C12H12FNO3**

29
CC(=O)N/C(O)=C\C(=O)Cc1ccc(F)cc1
H -1.6164 -2.2025 1.1585
C -0.1511 2.0873 0.9629
C -0.9807 1.0586 0.6218
F -0.2429 -2.8682 -4.7383
C -1.6788 -1.3542 0.4793
H 3.4657 3.0135 3.4783
H -1.8703 1.3003 0.0628
H 0.3099 3.8989 0.9876
N 1.0073 1.8393 1.6728
C -0.5922 -2.5067 -3.4919
C -2.0873 -1.3861 -2.0156
O -0.4214 3.3361 0.6355
C -0.6984 -0.3065 0.9717
H -2.9800 -0.7959 -1.8566
C 0.2039 -2.9077 -2.4334
C -0.1648 -2.5336 -1.1479
C -1.7340 -1.7510 -3.3112
H 3.9044 2.0831 2.0446
H -2.6933 -0.9581 0.4964
C -1.3141 -1.7734 -0.9241
O 1.7574 3.9786 1.8219
O 0.3005 -0.6757 1.6068
H 0.4474 -2.8279 -0.3060
H 1.0868 -3.4999 -2.6218
H 2.9109 1.3270 3.2956
H 1.1291 0.8398 1.8750
H -2.3268 -1.4603 -4.1655
C 3.1188 2.2602 2.7786
C 1.9104 2.7850 2.0621

Rotational constants (GHz): 0.929, 0.188, 0.187

**CN(C)C(=O)CC1CCC1, C8H15NO**

25
CN(C)C(=O)CC1CCC1
C -1.0117 0.8624 0.8305
H 1.9440 -0.7468 -3.2858
H -1.1980 -0.6201 2.5246
C -0.1309 -0.9034 -0.7199
N 0.7113 -1.3064 -1.7166
C 1.7860 -0.4925 -2.2385
H -0.2885 1.1878 -1.1681
H -1.7011 3.0116 1.0852
H 0.9594 0.8006 -0.0001
C 0.7653 -2.7141 -2.0527
H -0.1427 -3.1906 -1.7022
H 0.3736 0.1898 2.3751
H 1.6253 -3.1982 -1.5827
H -0.6682 2.0551 3.6752
H 2.7238 -0.6646 -1.7021
O -0.9201 -1.6731 -0.1931
C -0.0629 0.5566 -0.3035
H -2.2661 1.5871 3.0683
C -0.7033 0.3018 2.2346
H 1.5411 0.5621 -2.1825
H -2.0289 0.5929 0.5480
C -1.2056 1.6372 2.8272
H 0.8510 -2.8255 -3.1330
C -0.9772 2.2814 1.4416
H 0.0243 2.7091 1.3705

Rotational constants (GHz): 3.219, 0.657, 0.585

**NC(=O)C(=O)/C=C/[C@@H](O)S, C5H7NO3S**

17
NC(=O)C(=O)/C=C/[C@@H](O)S
H 0.3326 2.1773 3.1679
C 0.0158 0.8299 1.1129
H -0.0708 -1.6066 -3.4001
C 1.1106 1.8893 1.3158
S -0.7463 -3.3105 -1.4179
H 0.7489 0.4483 -0.9223
O -0.7679 0.6019 2.0143
C -0.9184 -0.7739 -0.4476
H -2.0487 -1.4977 -2.0863
N 1.0451 2.4726 2.5256
H 0.4380 -3.1505 -0.8142
H -1.6453 -1.0269 0.3144
H 1.7154 3.1748 2.7738
C -1.0156 -1.5297 -1.7252
O -0.1246 -0.9947 -2.6627
O 1.9254 2.1380 0.4485
C 0.0058 0.1584 -0.1968

Rotational constants (GHz): 2.650, 0.467, 0.423

**CP(C)[C@@H](O[C@@]1(S)C[C@@H](C(=O)Br)CN1)c1ncno1, C10H15BrN3O3PS**

34
CP(C)[C@@H](O[C@@]1(S)C[C@@H](C(=O)Br)CN1)c1ncno1
P -1.7350 -2.0029 -0.7887
S -2.7387 1.5491 1.4697
C 1.3153 0.7978 -2.9519
C 2.0160 0.0561 2.1437
C 0.0426 0.1156 -1.4647
H -2.0021 -3.1529 -2.8856
O 1.6889 -1.0539 2.3707
C -1.1010 -0.2512 -0.5872
H -3.1216 0.3050 1.7842
H 1.5324 3.1654 1.1605
Br 3.8520 0.4336 1.5318
H 1.6910 1.6875 0.2152
O 1.2647 -0.3356 -1.1651
H -0.7103 -1.9515 -3.0424
H -0.6040 1.8371 3.3709
H -0.4780 -4.0088 -0.3903
C -0.2373 1.0539 2.7135
H -2.4115 -1.4474 -3.0597
N 2.1209 0.1369 -2.1734
H 1.7491 1.8887 3.0905
C 1.2192 1.3301 2.3197
C -0.9652 1.1460 1.3828
N -0.3111 2.2406 0.7457
H -0.5589 2.3794 -0.2239
H -0.3758 0.0820 3.1778
H 1.6806 1.2896 -3.8368
O -0.7634 -0.1421 0.7818
C 1.1287 2.1658 1.0170
H 0.6107 -2.7518 -1.0106
H 0.0589 -2.7056 0.6750
C -1.6969 -2.1415 -2.6190
N 0.0010 0.8228 -2.5548
C -0.2295 -2.9487 -0.3469
H -1.9315 0.4106 -0.8495

Rotational constants (GHz): 0.338, 0.211, 0.173